Computed reaction thermochemistry (gas phase, 298.15 K, ±0.9 kcal/mol)

{"reaction": "CC(C)(C)CC(N)CCc1ccccc1 + C → CC + CC(C)CC(N)CCc1ccccc1", "reaction_enthalpy_kcal_per_mol": 3.8, "gibbs_energy_of_reaction_kcal_per_mol": 2.2, "log10_k": -1.6}
{"reaction": "CC(C)(C)CC(N)CCc1ccccc1 + ClCl → CC(C)(C)CC(N)CC(Cl)c1ccccc1 + Cl", "reaction_enthalpy_kcal_per_mol": -30.8, "gibbs_energy_of_reaction_kcal_per_mol": -30.2, "log10_k": 22.1}
{"reaction": "CC(C)(C)CC(N)CCc1ccccc1 + O[N+](=O)[O-] → CC(C)(C)CC(N)CCc1cccc([N+](=O)[O-])c1 + O", "reaction_enthalpy_kcal_per_mol": -31.5, "gibbs_energy_of_reaction_kcal_per_mol": -29.6, "log10_k": 21.7}
{"reaction": "CC(C)(C)CC(N)CCc1ccccc1 + C → CCC(N)CC(C)(C)C + Cc1ccccc1", "reaction_enthalpy_kcal_per_mol": 3.7, "gibbs_energy_of_reaction_kcal_per_mol": 0.0, "log10_k": 0.0}
{"reaction": "CC(C)(C)CC(N)CCc1ccccc1 + O[N+](=O)[O-] → CC(C)(C)CC(N)CCc1ccccc1[N+](=O)[O-] + O", "reaction_enthalpy_kcal_per_mol": -28.1, "gibbs_energy_of_reaction_kcal_per_mol": -26.4, "log10_k": 19.3}
{"reaction": "CC(C)(C)CC(N)CCc1ccccc1 + ClCl → CC(C)(C)CC(N)CCc1ccccc1Cl + Cl", "reaction_enthalpy_kcal_per_mol": -29.5, "gibbs_energy_of_reaction_kcal_per_mol": -29.0, "log10_k": 21.3}
{"reaction": "CC(C)(C)CC(N)CCc1ccccc1 + ClCl → CC(C)(C)CC(N)CCc1cccc(Cl)c1 + Cl", "reaction_enthalpy_kcal_per_mol": -29.3, "gibbs_energy_of_reaction_kcal_per_mol": -28.3, "log10_k": 20.8}
{"reaction": "CC(C)(C)CC(N)CCc1ccccc1 + ClCl → CC(C)(C)C(Cl)C(N)CCc1ccccc1 + Cl", "reaction_enthalpy_kcal_per_mol": -30.7, "gibbs_energy_of_reaction_kcal_per_mol": -29.8, "log10_k": 21.8}